Bonds broken and formed, computed (gas phase, 298.15 K, bond dissociation enthalpies in kJ/mol, ±1.9 kJ/mol)

C#CC1CCOC1 + S (hydrogen sulfide) → C#CS (mercaptoacetylene) + C1CCOC1 (tetrahydrofuran)
Broken: C-C in C#CC1CCOC1 513, S-H in S (hydrogen sulfide) 380
Formed: C-S in C#CS (mercaptoacetylene) 450, C-H in C1CCOC1 (tetrahydrofuran) 409
ΔH = 893 - 859 = 34 kJ/mol

CP(C)C=CS + Cl (hydrogen chloride) → CP(C=CS)CCl + [H][H] (hydrogen)
Broken: C-H in CP(C)C=CS 409, Cl-H in Cl (hydrogen chloride) 431
Formed: C-Cl in CP(C=CS)CCl 328, H-H in [H][H] (hydrogen) 435
ΔH = 840 - 763 = 77 kJ/mol

CN(C)C(=O)CF + [H][H] (hydrogen) → C (methane) + CNC(=O)CF
Broken: C-N in CN(C)C(=O)CF 373, H-H in [H][H] (hydrogen) 435
Formed: C-H in C (methane) 438, N-H in CNC(=O)CF 465
ΔH = 808 - 903 = -95 kJ/mol

Fc1ccc(C(F)(F)F)nc1 + ClCl (chlorine) → Cl (hydrogen chloride) + Fc1ccc(C(F)(F)F)nc1Cl
Broken: H-C in Fc1ccc(C(F)(F)F)nc1 457, Cl-Cl in ClCl (chlorine) 242
Formed: H-Cl in Cl (hydrogen chloride) 431, C-Cl in Fc1ccc(C(F)(F)F)nc1Cl 384
ΔH = 699 - 815 = -116 kJ/mol